Computed bond dissociation enthalpies (gas phase, 298.15 K, from a machine-learned potential, ±2 kJ/mol):

NCNc1cccc(C(F)(F)F)c1:

| bond | radicals formed | bond dissociation enthalpy (kJ/mol) |
| --- | --- | --- |
| C-N | [CH2]N + [NH]c1cccc(C(F)(F)F)c1 | 296 |
| C-N | [NH2] (amino radical) + [CH2]Nc1cccc(C(F)(F)F)c1 | 336 |
| N-H | NC[N]c1cccc(C(F)(F)F)c1 + [H] (hydrogen atom) | 376 |
| C-H | N[CH]Nc1cccc(C(F)(F)F)c1 + [H] (hydrogen atom) | 383 |
| C-N | [NH]CN + FC(F)(F)c1c[c]ccc1 | 424 |
| N-H | [NH]CNc1cccc(C(F)(F)F)c1 + [H] (hydrogen atom) | 425 |
| C-C | NCNc1c[c]ccc1 + F[C](F)F | 463 |
| C-H | NCNc1[c]ccc(C(F)(F)F)c1 + [H] (hydrogen atom) | 471 |
| C-H | NCNc1c[c]cc(C(F)(F)F)c1 + [H] (hydrogen atom) | 473 |
| C-H | NCNc1[c]c(C(F)(F)F)ccc1 + [H] (hydrogen atom) | 474 |
| C-H | NCNc1cc[c]c(C(F)(F)F)c1 + [H] (hydrogen atom) | 482 |
| C-F | NCNc1cccc([C](F)F)c1 + [F] (fluorine atom) | 501 |

BrC(COc1ccccc1)c1cccs1:

| bond | radicals formed | bond dissociation enthalpy (kJ/mol) |
| --- | --- | --- |
| C-Br | [Br] (bromine atom) + [CH](COc1ccccc1)c1cccs1 | 234 |
| C-O | [CH2]C(Br)c1cccs1 + [O]c1ccccc1 (phenoxy radical) | 269 |
| C-C | Br[CH]c1cccs1 + [CH2]Oc1ccccc1 | 307 |
| C-H | Br[C](COc1ccccc1)c1cccs1 + [H] (hydrogen atom) | 355 |
| C-H | BrC([CH]Oc1ccccc1)c1cccs1 + [H] (hydrogen atom) | 388 |
| C-O | [O]CC(Br)c1cccs1 + [c]1ccccc1 (phenyl radical) | 426 |
| C-C | Br[CH]COc1ccccc1 + [c]1cccs1 | 450 |
| C-H | BrC(COc1[c]cccc1)c1cccs1 + [H] (hydrogen atom) | 470 |
| C-H | BrC(COc1c[c]ccc1)c1cccs1 + [H] (hydrogen atom) | 471 |
| C-H | BrC(COc1cc[c]cc1)c1cccs1 + [H] (hydrogen atom) | 476 |
| C-H | BrC(COc1ccccc1)c1c[c]cs1 + [H] (hydrogen atom) | 484 |
| C-H | BrC(COc1ccccc1)c1[c]ccs1 + [H] (hydrogen atom) | 485 |
| C-H | BrC(COc1ccccc1)c1cc[c]s1 + [H] (hydrogen atom) | 492 |

Fc1coc(F)n1:

| bond | radicals formed | bond dissociation enthalpy (kJ/mol) |
| --- | --- | --- |
| C-H | Fc1[c]oc(F)n1 + [H] (hydrogen atom) | 521 |
| C-F | [F] (fluorine atom) + Fc1n[c]co1 | 542 |
| C-F | Fc1co[c]n1 + [F] (fluorine atom) | 551 |

C#Cc1cnc(SC)nc1:

| bond | radicals formed | bond dissociation enthalpy (kJ/mol) |
| --- | --- | --- |
| C-S | C#Cc1cnc([S])nc1 + [CH3] (methyl radical) | 324 |
| C-S | C#Cc1cn[c]nc1 + C[S] | 366 |
| C-H | C#Cc1cnc(S[CH2])nc1 + [H] (hydrogen atom) | 398 |
| C-H | C#Cc1[c]nc(SC)nc1 + [H] (hydrogen atom) | 450 |
| C-H | [C]#Cc1cnc(SC)nc1 + [H] (hydrogen atom) | 547 |
| C-C | [C]#C + CSc1nc[c]cn1 | 593 |

CC(=O)OCC=Cc1cccc(C(=O)O)c1:

| bond | radicals formed | bond dissociation enthalpy (kJ/mol) |
| --- | --- | --- |
| C-O | CC([O])=O + [CH2]C=Cc1cccc(C(=O)O)c1 | 290 |
| C-H | CC(=O)O[CH]C=Cc1cccc(C(=O)O)c1 + [H] (hydrogen atom) | 332 |
| C-C | [CH3] (methyl radical) + O=[C]OCC=Cc1cccc(C(=O)O)c1 | 395 |
| C-H | [CH2]C(=O)OCC=Cc1cccc(C(=O)O)c1 + [H] (hydrogen atom) | 414 |
| C-C | [CH2]OC(C)=O + [CH]=Cc1cccc(C(=O)O)c1 | 419 |
| C-O | C[C]=O (acetyl radical) + [O]CC=Cc1cccc(C(=O)O)c1 | 420 |
| C-H | CC(=O)OCC=[C]c1cccc(C(=O)O)c1 + [H] (hydrogen atom) | 441 |
| C-C | CC(=O)OCC=Cc1c[c]ccc1 + O=[C]O | 447 |
| O-H | CC(=O)OCC=Cc1cccc(C([O])=O)c1 + [H] (hydrogen atom) | 458 |
| C-O | CC(=O)OCC=Cc1cccc([C]=O)c1 + [OH] (hydroxyl radical) | 459 |
| C-H | CC(=O)OC[C]=Cc1cccc(C(=O)O)c1 + [H] (hydrogen atom) | 461 |
| C-H | CC(=O)OCC=Cc1[c]ccc(C(=O)O)c1 + [H] (hydrogen atom) | 471 |
| C-H | CC(=O)OCC=Cc1c[c]cc(C(=O)O)c1 + [H] (hydrogen atom) | 473 |
| C-H | CC(=O)OCC=Cc1cc[c]c(C(=O)O)c1 + [H] (hydrogen atom) | 478 |
| C-H | CC(=O)OCC=Cc1[c]c(C(=O)O)ccc1 + [H] (hydrogen atom) | 480 |
| C-C | [CH]=CCOC(C)=O + O=C(O)c1c[c]ccc1 | 491 |

N#CC(CC=O)c1ccc(F)cc1:

| bond | radicals formed | bond dissociation enthalpy (kJ/mol) |
| --- | --- | --- |
| C-C | N#C[CH]c1ccc(F)cc1 + [CH2]C=O | 267 |
| C-H | N#C[C](CC=O)c1ccc(F)cc1 + [H] (hydrogen atom) | 348 |
| C-C | [CH2]C(C#N)c1ccc(F)cc1 + [CH]=O (formyl radical) | 356 |
| C-H | N#CC(C[C]=O)c1ccc(F)cc1 + [H] (hydrogen atom) | 378 |
| C-H | N#CC([CH]C=O)c1ccc(F)cc1 + [H] (hydrogen atom) | 385 |
| C-C | N#C[CH]CC=O + Fc1cc[c]cc1 | 396 |
| C-C | [C]#N + O=CC[CH]c1ccc(F)cc1 | 448 |
| C-H | N#CC(CC=O)c1[c]cc(F)cc1 + [H] (hydrogen atom) | 475 |
| C-H | N#CC(CC=O)c1c[c]c(F)cc1 + [H] (hydrogen atom) | 483 |
| C-F | N#CC(CC=O)c1cc[c]cc1 + [F] (fluorine atom) | 530 |

C#CN1CCC(C(F)(F)F)C1:

| bond | radicals formed | bond dissociation enthalpy (kJ/mol) |
| --- | --- | --- |
| C-H | C#CN1[CH]C(C(F)(F)F)CC1 + [H] (hydrogen atom) | 381 |
| C-H | C#CN1[CH]CC(C(F)(F)F)C1 + [H] (hydrogen atom) | 386 |
| C-C | C#CN1C[CH]CC1 + F[C](F)F | 411 |
| C-H | C#CN1C[CH]C(C(F)(F)F)C1 + [H] (hydrogen atom) | 414 |
| C-H | C#CN1CC[C](C(F)(F)F)C1 + [H] (hydrogen atom) | 414 |
| C-N | [C]#C + FC(F)(F)C1CC[N]C1 | 468 |
| C-H | [C]#CN1CCC(C(F)(F)F)C1 + [H] (hydrogen atom) | 476 |
| C-F | C#CN1CCC([C](F)F)C1 + [F] (fluorine atom) | 536 |

CC(=O)Oc1cccc([N+](=O)[O-])n1:

| bond | radicals formed | bond dissociation enthalpy (kJ/mol) |
| --- | --- | --- |
| C-N | CC(=O)Oc1ccc[c]n1 + O=[N+][O-] | 278 |
| C-O | C[C]=O (acetyl radical) + [O]c1cccc([N+](=O)[O-])n1 | 344 |
| C-C | [CH3] (methyl radical) + O=[C]Oc1cccc([N+](=O)[O-])n1 | 392 |
| C-H | [CH2]C(=O)Oc1cccc([N+](=O)[O-])n1 + [H] (hydrogen atom) | 413 |
| C-O | CC([O])=O + O=[N+]([O-])c1ccc[c]n1 | 415 |
| C-H | CC(=O)Oc1c[c]cc([N+](=O)[O-])n1 + [H] (hydrogen atom) | 477 |
| C-H | CC(=O)Oc1[c]ccc([N+](=O)[O-])n1 + [H] (hydrogen atom) | 484 |
| C-H | CC(=O)Oc1cc[c]c([N+](=O)[O-])n1 + [H] (hydrogen atom) | 487 |